Enthalpies of isomers (calculated, isolated molecules, 298.15 K, ±0.012 eV)

**C9H14O2**

isomer,relative enthalpy (eV)
CC(=O)C[C@H]1CC[C@@H]1C(C)=O,0.039
CC(=O)C[C@H]1CC[C@H]1C(C)=O,0.000

**C13H21BF3NO5**

isomer,relative enthalpy (eV)
C=COB(O)[C@H]1OC[C@H](C(F)(F)F)C[C@]1(CC(C)(C)C)[N+](=O)[O-],0.194
C=COB(O)[C@H]1OC[C@@H](C(F)(F)F)C[C@]1(CC(C)(C)C)[N+](=O)[O-],0.205
C=COB(O)[C@H]1OC[C@H](C(F)(F)F)C[C@@]1(CC(C)(C)C)[N+](=O)[O-],0.000
C=COB(O)[C@H]1OC[C@@H](C(F)(F)F)C[C@@]1(CC(C)(C)C)[N+](=O)[O-],0.225